Relaxed molecules, computed positions (Å). Atoms in no particular order

atom x y z
C1 1.139 -1.131 -1.156
O2 -0.244 -1.396 -3.081
C3 1.650 -0.070 1.087
C4 -0.211 -1.513 -1.669
H5 0.629 -0.826 2.816
H6 -2.215 -1.909 0.894
C7 1.987 2.251 2.592
C8 1.466 -1.353 0.304
C9 2.500 2.186 1.303
H10 -0.395 -2.554 -1.367
C11 1.152 0.018 2.386
O12 1.960 -0.660 -1.924
H13 -2.988 -0.335 1.045
H14 2.735 0.972 -0.444
C15 -2.061 -0.837 0.758
C16 -1.159 1.358 -1.202
H17 0.925 1.234 4.150
H18 0.638 -1.074 -3.322
H19 3.025 3.035 0.890
H20 -2.009 2.018 -1.026
C21 -3.108 -0.851 -2.103
Si22 -1.658 -0.426 -1.019
H23 2.393 -1.929 0.324
C24 2.335 1.025 0.558
H25 -3.372 -1.905 -2.013
H26 0.688 -1.956 0.774
H27 -2.878 -0.650 -3.147
Cl28 2.191 3.697 3.520
H29 -0.374 1.626 -0.493
H30 -1.284 -0.507 1.446
H31 -0.787 1.551 -2.209
C32 1.315 1.172 3.145
H33 -3.983 -0.262 -1.819

Bonds of each atom but hydrogen, with their lengths:
C1: C4 1.494, C8 1.513, O12 1.219
O2: C4 1.417, H18 0.969
C3: C8 1.514, C11 1.394, C24 1.396
C4: C1 1.494, O2 1.417, H10 1.099, Si22 1.923
C7: C9 1.389, Cl28 1.730, C32 1.386
C8: C1 1.513, C3 1.514, H23 1.092, H26 1.091
C9: C7 1.389, H19 1.080, C24 1.389
C11: C3 1.394, H5 1.082, C32 1.391
O12: C1 1.219
C15: H6 1.092, H13 1.093, Si22 1.868, H30 1.089
C16: H20 1.090, Si22 1.861, H29 1.091, H31 1.091
C21: Si22 1.860, H25 1.090, H27 1.088, H33 1.092
Si22: C4 1.923, C15 1.868, C16 1.861, C21 1.860
C24: C3 1.396, C9 1.389, H14 1.080
Cl28: C7 1.730
C32: C7 1.386, C11 1.391, H17 1.080

Double bond: C1=O12
Aromatic bonds: C3:C11, C3:C24, C7:C9, C7:C32, C9:C24, C11:C32

C4 [C@@H]: H10, O2, C1 clockwise seen from Si22

SMILES: C[Si](C)(C)[C@@H](O)C(=O)Cc1ccc(Cl)cc1

Atoms in the order of the SMILES: C21, Si22, C15, C16, C4, O2, C1, O12, C8, C3, C11, C32, C7, Cl28, C9, C24

atom x y z
C1 1.588 0.051 1.167
H2 -2.851 1.249 0.594
H3 -2.267 2.906 0.492
H4 1.994 0.976 1.552
N5 -1.011 1.383 -1.906
C6 2.205 -1.169 1.406
H7 0.063 -3.196 -0.254
C8 1.661 -2.345 0.897
C9 0.422 0.088 0.414
H10 0.230 0.925 -3.202
C11 -0.135 -1.073 -0.101
C12 0.493 -2.289 0.147
H13 3.114 -1.199 1.989
O14 0.282 0.975 -2.246
C15 -1.151 1.514 -0.646
H16 2.143 -3.294 1.085
O17 -0.161 1.332 0.274
H18 -3.144 2.198 -0.884
H19 -1.035 -1.030 -0.699
C20 -2.439 1.997 -0.083

Bonds of each atom but hydrogen, with their lengths:
C1: H4 1.081, C6 1.388, C9 1.389
N5: O14 1.398, C15 1.275
C6: C1 1.388, C8 1.392, H13 1.080
C8: C6 1.392, C12 1.389, H16 1.081
C9: C1 1.389, C11 1.387, O17 1.381
C11: C9 1.387, C12 1.391, H19 1.081
C12: H7 1.081, C8 1.389, C11 1.391
O14: N5 1.398, H10 0.959
C15: N5 1.275, O17 1.364, C20 1.486
O17: C9 1.381, C15 1.364
C20: H2 1.090, H3 1.089, C15 1.486, H18 1.086

Double bond: N5=C15
Aromatic bonds: C1:C6, C1:C9, C6:C8, C8:C12, C9:C11, C11:C12

C15=N5 Z: O17 and O14 on the same side

SMILES: C/C(=N/O)Oc1ccccc1

Atoms in the order of the SMILES: C20, C15, N5, O14, O17, C9, C11, C12, C8, C6, C1

atom x y z
F1 0.971 -1.993 2.237
H2 -2.128 0.961 -3.301
C3 -0.582 -1.642 0.483
C4 2.911 0.803 1.079
N5 -0.823 0.290 -0.969
F6 -1.058 -1.523 2.792
C7 -0.592 -0.124 0.372
H8 0.153 -2.084 -0.184
C9 1.766 0.212 0.320
H10 2.999 0.288 2.035
C11 -1.674 1.750 -2.703
F12 -0.581 -3.455 1.962
O13 -2.355 1.869 -0.406
H14 3.825 0.684 0.508
C15 -0.310 -2.147 1.876
H16 -2.255 2.658 -2.808
O17 1.854 -0.413 -0.709
H18 -1.571 -1.999 0.201
H19 -0.662 1.911 -3.071
H20 -0.157 -0.010 -1.661
H21 -1.389 0.299 0.976
O22 0.600 0.463 0.940
C23 -1.661 1.344 -1.252
H24 2.719 1.854 1.285

Bonds of each atom but hydrogen, with their lengths:
F1: C15 1.340
C3: C7 1.522, H8 1.086, C15 1.506, H18 1.089
C4: C9 1.495, H10 1.089, H14 1.084, H24 1.088
N5: C7 1.422, H20 1.006, C23 1.376
F6: C15 1.337
C7: C3 1.522, N5 1.422, H21 1.086, O22 1.445
C9: C4 1.495, O17 1.207, O22 1.344
C11: H2 1.089, H16 1.083, H19 1.089, C23 1.507
F12: C15 1.339
O13: C23 1.214
C15: F1 1.340, C3 1.506, F6 1.337, F12 1.339
O17: C9 1.207
O22: C7 1.445, C9 1.344
C23: N5 1.376, C11 1.507, O13 1.214

Double bonds: C9=O17, O13=C23

C7 [C@@H]: H21, C3, O22 clockwise seen from N5

SMILES: CC(=O)N[C@@H](CC(F)(F)F)OC(C)=O

Atoms in the order of the SMILES: C11, C23, O13, N5, C7, C3, C15, F6, F12, F1, O22, C9, C4, O17

atom x y z
H1 -2.188 -0.519 -1.434
H2 -0.524 0.413 -2.678
H3 1.601 1.542 -2.402
C4 2.918 2.526 0.829
C5 -0.532 1.357 2.145
H6 -1.180 0.982 2.931
C7 -1.501 -0.862 -0.651
C8 -1.627 0.159 0.478
C9 -1.224 -3.301 -0.185
H10 -0.235 -3.295 -0.617
O11 -0.191 -0.963 -1.153
C12 1.346 0.735 -1.729
O13 -2.685 0.642 0.798
C14 2.318 0.381 -0.640
H15 3.160 3.386 1.404
C16 0.182 0.119 -1.908
C17 2.654 1.549 0.176
H18 -0.917 2.305 1.781
H19 0.489 1.467 2.494
H20 3.237 -0.022 -1.070
H21 -2.951 -2.194 0.299
C22 -1.960 -2.195 -0.136
H23 -1.608 -4.231 0.205
O24 -0.462 0.410 1.069
H25 1.883 -0.392 -0.009

Bonds of each atom but hydrogen, with their lengths:
C4: H15 1.062, C17 1.204
C5: H6 1.086, H18 1.086, H19 1.085, O24 1.435
C7: H1 1.097, C8 1.527, O11 1.407, C22 1.501
C8: C7 1.527, O13 1.206, O24 1.330
C9: H10 1.079, C22 1.329, H23 1.079
O11: C7 1.407, C16 1.371
C12: H3 1.081, C14 1.502, C16 1.329
O13: C8 1.206
C14: C12 1.502, C17 1.464, H20 1.092, H25 1.089
C16: H2 1.085, O11 1.371, C12 1.329
C17: C4 1.204, C14 1.464
C22: C7 1.501, C9 1.329, H21 1.082
O24: C5 1.435, C8 1.330

Double bonds: C8=O13, C9=C22, C12=C16
Triple bond: C4#C17

C7 [C@@H]: H1, C22, C8 clockwise seen from O11
C12=C16 Z: C14 and O11 on the same side

SMILES: C#CC/C=C\O[C@@H](C=C)C(=O)OC

Atoms in the order of the SMILES: C4, C17, C14, C12, C16, O11, C7, C22, C9, C8, O13, O24, C5